Isomers (calculated, isolated molecules, 298.15 K)

C15H23F2N5O (±1 kcal/mol):

| isomer | relative enthalpy (kcal/mol) |
| --- | --- |
| CN(c1nc2c([nH]1)CCCC2)[C@@H]1C[C@](C(N)=O)(C(F)F)CCN1 | 0.0 |
| NNc1cc(CC(=O)[C@@H]2CNCCC[C@H]2NN)ccc1C(F)F | 74.0 |

C11H16 (±0.5 kcal/mol):

| isomer | relative enthalpy (kcal/mol) |
| --- | --- |
| C=C(C#CC)/C=C/C(C)(C)C | 0.0 |
| C#CC[C@@H](C=C)C[C@@H](C)C=C | 14.0 |

C12H14FNO (±0.2 kcal/mol):

| isomer | relative enthalpy (kcal/mol) |
| --- | --- |
| C=C[C@@H](OC/C=C/CF)c1ccncc1 | 0.0 |
| C=C[C@@H](OC/C=C\CF)c1ccncc1 | 1.8 |

C16H16FN3O4 (±0.3 kcal/mol):

| isomer | relative enthalpy (kcal/mol) |
| --- | --- |
| O=C(O[C@@H]1Cc2cnoc2C1)[C@@H]1CC[C@H]1Cc1nncc(F)c1O | 0.0 |
| O=C(O[C@@H]1Cc2cnoc2C1)[C@H]1CC[C@@H]1Cc1nncc(F)c1O | 0.3 |
| O=C(O[C@@H]1Cc2cnoc2C1)[C@H]1CC[C@H]1Cc1nncc(F)c1O | 0.6 |
| O=C(O[C@@H]1Cc2cnoc2C1)[C@@H]1CC[C@@H]1Cc1nncc(F)c1O | 2.3 |